Calculated vibrations (isolated molecules, harmonic):

C[C@@H](C(=O)O)[Si](C)(C)c1ccncc1/C=N\O, C11H16N2O3Si

Harmonic vibrations (cm^-1): 11, 29, 40, 67, 93, 104, 121, 139, 158, 166, 171, 194, 202, 207, 217, 222, 256, 274, 305, 330, 364, 423, 443, 471, 512, 517, 568, 609, 622, 645, 679, 700, 707, 740, 752, 776, 782, 820, 836, 848, 861, 866, 877, 925, 938, 968, 992, 998, 1073, 1083, 1101, 1117, 1167, 1201, 1202, 1220, 1245, 1291, 1299, 1304, 1316, 1343, 1383, 1404, 1419, 1433, 1457, 1460, 1468, 1474, 1496, 1507, 1511, 1568, 1620, 1694, 1789, 3029, 3034, 3042, 3052, 3112, 3113, 3116, 3118, 3130, 3134, 3170, 3173, 3184, 3192, 3766, 3839
Zero-point energy: 684 kJ/mol
Entropy at 298.15 K (vibrations below 60 cm^-1 counted as 60): 587.6 J/(mol K)
Rotational constants (GHz): 0.553, 0.355, 0.288

CSc1cscc1OC(=O)[C@@]12CCC[C@@]1(/C=N/O)CC[C@@H]2/C=N/O, C16H20N2O4S2

Harmonic vibrations (cm^-1): 15, 38, 42, 50, 60, 67, 86, 90, 115, 120, 125, 144, 160, 174, 178, 194, 217, 231, 262, 274, 289, 294, 326, 333, 354, 387, 392, 402, 405, 412, 434, 489, 500, 510, 542, 558, 576, 616, 642, 662, 699, 712, 718, 743, 752, 781, 798, 805, 832, 846, 866, 881, 886, 898, 902, 923, 961, 968, 969, 973, 976, 981, 993, 994, 1000, 1037, 1056, 1061, 1088, 1116, 1154, 1174, 1178, 1183, 1197, 1198, 1212, 1225, 1252, 1264, 1276, 1284, 1297, 1301, 1307, 1323, 1329, 1334, 1349, 1355, 1365, 1400, 1439, 1448, 1462, 1470, 1489, 1492, 1496, 1508, 1515, 1528, 1573, 1690, 1692, 1810, 3047, 3061, 3067, 3078, 3080, 3101, 3103, 3110, 3114, 3120, 3133, 3140, 3144, 3144, 3148, 3158, 3254, 3259, 3841, 3845
Zero-point energy: 912 kJ/mol
Entropy at 298.15 K (vibrations below 60 cm^-1 counted as 60): 685.2 J/(mol K)
Rotational constants (GHz): 0.360, 0.140, 0.121

CSc1cscc1OC(=O)[C@@]12CCC[C@@]1(/C=N/O)CC[C@@H]2/C=N\O, C16H20N2O4S2

Harmonic vibrations (cm^-1): 22, 37, 49, 54, 64, 87, 92, 93, 114, 118, 122, 153, 157, 185, 188, 193, 223, 228, 264, 278, 283, 324, 329, 354, 360, 396, 402, 408, 416, 429, 488, 494, 505, 516, 561, 572, 619, 636, 663, 682, 707, 714, 719, 745, 754, 782, 796, 804, 828, 847, 867, 883, 887, 895, 902, 909, 925, 934, 961, 970, 973, 986, 995, 997, 1002, 1035, 1056, 1061, 1082, 1113, 1152, 1172, 1175, 1178, 1198, 1199, 1206, 1225, 1253, 1262, 1267, 1294, 1301, 1305, 1322, 1328, 1332, 1335, 1349, 1355, 1357, 1392, 1400, 1439, 1463, 1474, 1490, 1496, 1497, 1508, 1514, 1527, 1572, 1691, 1693, 1808, 3046, 3060, 3064, 3077, 3084, 3101, 3102, 3103, 3113, 3119, 3138, 3144, 3148, 3150, 3160, 3186, 3254, 3260, 3839, 3840
Zero-point energy: 914 kJ/mol
Entropy at 298.15 K (vibrations below 60 cm^-1 counted as 60): 676.5 J/(mol K)
Rotational constants (GHz): 0.398, 0.143, 0.128

CSc1cscc1OC(=O)[C@@]12CCC[C@@]1(/C=N\O)CC[C@H]2/C=N\O, C16H20N2O4S2

Harmonic vibrations (cm^-1): 19, 36, 48, 60, 81, 91, 94, 100, 125, 138, 153, 161, 182, 186, 198, 209, 213, 229, 262, 283, 299, 310, 344, 358, 387, 390, 413, 425, 430, 450, 489, 501, 509, 545, 572, 573, 635, 649, 662, 676, 710, 719, 733, 751, 758, 781, 801, 802, 809, 860, 871, 873, 887, 891, 894, 900, 909, 914, 928, 958, 978, 984, 996, 999, 1022, 1028, 1055, 1063, 1110, 1126, 1130, 1164, 1171, 1176, 1186, 1202, 1212, 1234, 1252, 1266, 1280, 1300, 1306, 1311, 1322, 1327, 1336, 1337, 1347, 1351, 1365, 1383, 1396, 1398, 1453, 1470, 1490, 1492, 1496, 1513, 1518, 1526, 1568, 1695, 1701, 1781, 3051, 3065, 3065, 3077, 3082, 3084, 3087, 3117, 3118, 3140, 3144, 3146, 3150, 3162, 3177, 3195, 3250, 3260, 3841, 3844
Zero-point energy: 916 kJ/mol
Entropy at 298.15 K (vibrations below 60 cm^-1 counted as 60): 664.9 J/(mol K)
Rotational constants (GHz): 0.316, 0.161, 0.133

N#CCO/C=C\[SiH3], C4H7NOSi

Harmonic vibrations (cm^-1): 16, 53, 78, 123, 209, 314, 335, 349, 507, 617, 678, 682, 743, 788, 910, 944, 948, 964, 969, 978, 1058, 1154, 1229, 1316, 1391, 1413, 1494, 1664, 2253, 2258, 2260, 2296, 3056, 3143, 3150, 3189
Zero-point energy: 260 kJ/mol
Entropy at 298.15 K (vibrations below 60 cm^-1 counted as 60): 391.2 J/(mol K)
Rotational constants (GHz): 6.823, 0.884, 0.842